**Conformers (calculated, gas phase, atoms numbered as in the SMILES, hydrogens last, machine-learned potential, ±0.4 kJ/mol)**

CP(C)N1CCCC[C@@H](NO)C[C@@H]1O

conformer: shape | ΔE (kJ/mol)
- 1: C1-P2-N4-C5 -53°; C8-C9-N10-O11 -70°; C9-N10-O11-H31 125°; C12-C13-O14-H35 171° | 0.00
- 2: C1-P2-N4-C5 113°; C8-C9-N10-O11 176°; C9-N10-O11-H31 126°; C12-C13-O14-H35 44° | 2.74
- 3: C1-P2-N4-C5 62°; C8-C9-N10-O11 -76°; C9-N10-O11-H31 128°; C12-C13-O14-H35 -57° | 4.93
- 4: C1-P2-N4-C5 63°; C8-C9-N10-O11 53°; C9-N10-O11-H31 125°; C12-C13-O14-H35 -54° | 9.61

C=C(/C=C\C(C)=O)CN

- 1: C1-C2-C3-C4 175°; C3-C4-C5-C6 129°; C1-C2-C8-N9 123°; C2-C8-N9-H19 -71° | 0.00
- 2: C1-C2-C3-C4 -170°; C3-C4-C5-C6 -149°; C1-C2-C8-N9 -12°; C2-C8-N9-H19 -72° | 5.98
- 3: C1-C2-C3-C4 55°; C3-C4-C5-C6 30°; C1-C2-C8-N9 2°; C2-C8-N9-H19 -61° | 9.58
- 4: C1-C2-C3-C4 48°; C3-C4-C5-C6 34°; C1-C2-C8-N9 -118°; C2-C8-N9-H19 59° | 9.91
- 5: C1-C2-C3-C4 46°; C3-C4-C5-C6 36°; C1-C2-C8-N9 -121°; C2-C8-N9-H19 -171° | 10.58

CC(=O)O[C@@H](CC(F)(F)F)c1ccc(C)cc1

- 1: C1-C2-O4-C5 178°; C2-O4-C5-C6 156°; O4-C5-C6-C7 -72°; C5-C6-C7-F8 -176°; O4-C5-C11-C12 125° | 0.00
- 2: C1-C2-O4-C5 179°; C2-O4-C5-C6 158°; O4-C5-C6-C7 -68°; C5-C6-C7-F8 -53°; O4-C5-C11-C12 126° | 0.03
- 3: C1-C2-O4-C5 176°; C2-O4-C5-C6 158°; O4-C5-C6-C7 -171°; C5-C6-C7-F8 173°; O4-C5-C11-C12 125° | 2.32
- 4: C1-C2-O4-C5 179°; C2-O4-C5-C6 82°; O4-C5-C6-C7 -174°; C5-C6-C7-F8 -69°; O4-C5-C11-C12 129° | 3.14
- 5: C1-C2-O4-C5 -177°; C2-O4-C5-C6 73°; O4-C5-C6-C7 51°; C5-C6-C7-F8 54°; O4-C5-C11-C12 164° | 6.52

CC(=O)Nc1cnccc1Br

- 1: C1-C2-N4-C5 -178°; C2-N4-C5-C6 -2° | 0.00
- 2: C1-C2-N4-C5 -176°; C2-N4-C5-C6 112° | 15.50
- 3: C1-C2-N4-C5 1°; C2-N4-C5-C6 -2° | 19.31

N#CC/C=C\CC(=O)OO

- 1: C2-C3-C4-C5 129°; C4-C5-C6-C7 79°; C5-C6-C7-O8 -66°; C6-C7-O9-O10 -179°; C7-O9-O10-H17 0°; hydrogen bond O10-H···O8 1.85 Å | 0.00
- 2: C2-C3-C4-C5 -121°; C4-C5-C6-C7 -81°; C5-C6-C7-O8 75°; C6-C7-O9-O10 178°; C7-O9-O10-H17 1°; hydrogen bond O10-H···O8 1.85 Å | 0.15
- 3: C2-C3-C4-C5 118°; C4-C5-C6-C7 102°; C5-C6-C7-O8 74°; C6-C7-O9-O10 177°; C7-O9-O10-H17 1°; hydrogen bond O10-H···O8 1.85 Å | 2.20
- 4: C2-C3-C4-C5 -128°; C4-C5-C6-C7 139°; C5-C6-C7-O8 37°; C6-C7-O9-O10 -177°; C7-O9-O10-H17 -2°; hydrogen bond O10-H···O8 1.85 Å | 3.61
- 5: C2-C3-C4-C5 132°; C4-C5-C6-C7 -140°; C5-C6-C7-O8 -33°; C6-C7-O9-O10 177°; C7-O9-O10-H17 2°; hydrogen bond O10-H···O8 1.85 Å | 3.71

Cc1ccc([C@@H]2C[C@@H]2c2ccncc2)cc1

- 1: C4-C5-C6-C7 139°; C7-C8-C9-C10 161° | 0.00
- 2: C4-C5-C6-C7 141°; C7-C8-C9-C10 160° | 0.01
- 3: C4-C5-C6-C7 172°; C7-C8-C9-C10 -159° | 4.11